One bond to hydrogen stretched or pressed, calculated positions (Å) and forces (eV/Å, ±0.009). Atoms in the order of the SMILES, hydrogens last

molecule	bond	relaxed length (Å)	length (Å)	force on H, away from its neighbour (eV/Å)	energy above the relaxed shape (eV)
C=C/C=C/C(C)=O	C2–H10	1.084	0.998	3.831	0.152
O=C(CO)OC(=O)Cc1ccc(Cl)cc1	C14–H23	1.080	0.950	6.746	0.385

C=C/C=C/C(C)=O:

{"atoms": ["C", "C", "C", "C", "C", "C", "O", "H", "H", "H", "H", "H", "H", "H", "H"],
 "positions": [[-0.674, 0.713, -2.815], [-1.061, 0.756, -1.534], [-0.273, 0.201, -0.451], [-0.654, 0.24, 0.837], [0.128, -0.315, 1.959], [1.452, -0.979, 1.674], [-0.305, -0.235, 3.094], [-1.28, 1.135, -3.601], [0.262, 0.251, -3.098], [-1.928, 1.185, -1.29], [0.668, -0.263, -0.723], [-1.592, 0.7, 1.123], [1.318, -1.827, 1.002], [1.88, -1.32, 2.611], [2.137, -0.281, 1.192]],
 "forces": [[0.118, -0.067, 0.023], [3.16, -1.56, -0.91], [0.075, -0.042, -0.019], [0.007, 0.007, -0.003], [-0.01, -0.015, -0.016], [0.011, -0.002, -0.024], [0.002, 0.008, 0.003], [-0.022, 0.01, -0.016], [-0.007, 0.009, -0.022], [-3.328, 1.648, 0.939], [0.014, -0.007, 0.012], [-0.012, 0.004, 0.009], [0.004, 0.017, 0.016], [0.0, -0.004, 0.003], [-0.012, -0.008, 0.005]]}

O=C(CO)OC(=O)Cc1ccc(Cl)cc1:

{"atoms": ["O", "C", "C", "O", "O", "C", "O", "C", "C", "C", "C", "C", "Cl", "C", "C", "H", "H", "H", "H", "H", "H", "H", "H", "H"],
 "positions": [[1.891, -1.684, -0.382], [1.872, -0.8, 0.431], [2.649, 0.479, 0.293], [3.446, 0.464, -0.856], [1.175, -0.834, 1.587], [0.114, -1.743, 1.74], [0.001, -2.295, 2.786], [-0.854, -1.827, 0.584], [-1.171, -0.48, -0.013], [-0.788, -0.157, -1.312], [-1.062, 1.1, -1.845], [-1.725, 2.035, -1.064], [-2.07, 3.599, -1.715], [-2.118, 1.735, 0.235], [-1.839, 0.478, 0.752], [1.922, 1.297, 0.259], [3.258, 0.613, 1.19], [3.267, -0.368, -1.308], [-1.745, -2.309, 0.982], [-0.417, -2.484, -0.168], [-0.265, -0.888, -1.913], [-0.766, 1.35, -2.852], [-2.572, 2.387, 0.756], [-2.142, 0.242, 1.764]],
 "forces": [[-0.008, -0.027, -0.016], [0.008, 0.036, 0.017], [0.014, 0.01, 0.017], [-0.013, -0.002, 0.014], [0.007, -0.003, -0.015], [0.001, -0.011, 0.019], [-0.004, 0.005, -0.012], [-0.006, -0.016, -0.021], [0.023, -0.04, 0.019], [-0.023, 0.025, 0.007], [0.002, -0.012, -0.015], [0.055, -0.121, -0.002], [-0.005, 0.012, 0.007], [3.126, -4.479, -3.624], [0.048, -0.016, -0.087], [0.004, -0.006, -0.005], [-0.009, -0.001, -0.014], [-0.001, -0.002, -0.003], [0.011, 0.008, -0.004], [-0.004, 0.009, 0.009], [0.001, 0.004, 0.006], [0.005, -0.001, -0.011], [-3.224, 4.624, 3.706], [-0.006, 0.003, 0.008]]}